Calculated enthalpies of homolysis (gas phase, 298.15 K, from a machine-learned potential, ±0.5 kcal/mol)

**CC(=O)C1CCC(Cl)C1**

bond	radicals formed	enthalpy of homolysis (kcal/mol)
C-C	C[C]=O + ClC1C[CH]CC1	81.0
C-Cl	CC(=O)C1C[CH]CC1 + [Cl]	84.2
C-C	[CH3] + O=[C]C1CCC(Cl)C1	85.1
C-H	CC(=O)[C]1CCC(Cl)C1 + [H]	87.7
C-H	CC(=O)C1[CH]C(Cl)CC1 + [H]	96.2
C-H	CC(=O)C1CC[C](Cl)C1 + [H]	96.4
C-H	CC(=O)C1C[CH]C(Cl)C1 + [H]	96.4
C-H	[CH2]C(=O)C1CCC(Cl)C1 + [H]	96.6
C-H	CC(=O)C1[CH]CC(Cl)C1 + [H]	97.5

**CC(=O)C1CCC(N(C)C)C1**

bond	radicals formed	enthalpy of homolysis (kcal/mol)
C-N	CC(=O)C1C[CH]CC1 + C[N]C	77.4
C-N	C[N]C1CCC(C(C)=O)C1 + [CH3]	77.8
C-C	C[C]=O + CN(C)C1C[CH]CC1	80.3
C-C	[CH3] + CN(C)C1CCC([C]=O)C1	84.5
C-H	CC(=O)[C]1CCC(N(C)C)C1 + [H]	86.4
C-H	CC(=O)C1CC[C](N(C)C)C1 + [H]	90.5
C-H	[CH2]N(C)C1CCC(C(C)=O)C1 + [H]	92.8
C-H	[CH2]C(=O)C1CCC(N(C)C)C1 + [H]	96.4
C-H	CC(=O)C1[CH]CC(N(C)C)C1 + [H]	97.2
C-H	CC(=O)C1C[CH]C(N(C)C)C1 + [H]	98.5
C-H	CC(=O)C1[CH]C(N(C)C)CC1 + [H]	98.8

**CC(=O)C1CCC(S(C)(=O)=O)C1**

bond	radicals formed	enthalpy of homolysis (kcal/mol)
C-S	CC(=O)C1CCC([S](=O)=O)C1 + [CH3]	71.7
C-S	CC(=O)C1C[CH]CC1 + C[S](=O)=O	71.7
C-C	C[C]=O + CS(=O)(=O)C1C[CH]CC1	82.5
C-C	[CH3] + CS(=O)(=O)C1CCC([C]=O)C1	85.2
C-H	CC(=O)[C]1CCC(S(C)(=O)=O)C1 + [H]	88.5
C-H	[CH2]C(=O)C1CCC(S(C)(=O)=O)C1 + [H]	96.1
C-H	CC(=O)C1CC[C](S(C)(=O)=O)C1 + [H]	96.2
C-H	CC(=O)C1[CH]CC(S(C)(=O)=O)C1 + [H]	97.1
C-H	CC(=O)C1[CH]C(S(C)(=O)=O)CC1 + [H]	97.5
C-H	CC(=O)C1C[CH]C(S(C)(=O)=O)C1 + [H]	97.7
C-H	[CH2]S(=O)(=O)C1CCC(C(C)=O)C1 + [H]	104.4

**CC(=O)C1CCC(S(C)=O)C1**

bond	radicals formed	enthalpy of homolysis (kcal/mol)
C-S	CC(=O)C1C[CH]CC1 + C[S]=O	54.1
C-S	CC(=O)C1CCC([S]=O)C1 + [CH3]	55.3
C-C	C[C]=O + CS(=O)C1C[CH]CC1	82.4
C-C	[CH3] + CS(=O)C1CCC([C]=O)C1	84.8
C-H	CC(=O)[C]1CCC(S(C)=O)C1 + [H]	89.3
C-H	CC(=O)C1C[CH]C(S(C)=O)C1 + [H]	96.9
C-H	CC(=O)C1CC[C](S(C)=O)C1 + [H]	97.1
C-H	CC(=O)C1[CH]C(S(C)=O)CC1 + [H]	97.3
C-H	CC(=O)C1[CH]CC(S(C)=O)C1 + [H]	97.4
C-H	[CH2]C(=O)C1CCC(S(C)=O)C1 + [H]	97.6
C-H	[CH2]S(=O)C1CCC(C(C)=O)C1 + [H]	100.7

**CC(=O)C1CCC(c2ccccc2)C1**

bond	radicals formed	enthalpy of homolysis (kcal/mol)
C-C	C[C]=O + [CH]1CCC(c2ccccc2)C1	81.0
C-C	[CH3] + O=[C]C1CCC(c2ccccc2)C1	84.5
C-H	CC(=O)C1CC[C](c2ccccc2)C1 + [H]	84.8
C-H	CC(=O)[C]1CCC(c2ccccc2)C1 + [H]	87.2
C-H	[CH2]C(=O)C1CCC(c2ccccc2)C1 + [H]	96.2
C-H	CC(=O)C1[CH]C(c2ccccc2)CC1 + [H]	96.4
C-H	CC(=O)C1C[CH]C(c2ccccc2)C1 + [H]	97.8
C-H	CC(=O)C1[CH]CC(c2ccccc2)C1 + [H]	98.2
C-C	CC(=O)C1C[CH]CC1 + [c]1ccccc1	100.5
C-H	CC(=O)C1CCC(c2c[c]ccc2)C1 + [H]	112.4
C-H	CC(=O)C1CCC(c2[c]cccc2)C1 + [H]	112.4
C-H	CC(=O)C1CCC(c2cc[c]cc2)C1 + [H]	112.8

**CC(=O)CC1CCC(C(C)=O)C1**

bond	radicals formed	enthalpy of homolysis (kcal/mol)
C-C	CC(=O)CC1C[CH]CC1 + C[C]=O	81.1
C-C	[CH2]C(C)=O + CC(=O)C1C[CH]CC1	82.3
C-C	CC(=O)CC1CCC([C]=O)C1 + [CH3]	84.5
C-C	C[C]=O + [CH2]C1CCC(C(C)=O)C1	84.5
C-C	[CH3] + CC(=O)C1CCC(C[C]=O)C1	84.6
C-H	CC(=O)CC1CC[C](C(C)=O)C1 + [H]	87.0
C-H	CC(=O)[CH]C1CCC(C(C)=O)C1 + [H]	92.2
C-H	CC(=O)C[C]1CCC(C(C)=O)C1 + [H]	96.0
C-H	[CH2]C(=O)CC1CCC(C(C)=O)C1 + [H]	96.8
C-H	CC(=O)CC1[CH]C(C(C)=O)CC1 + [H]	96.8
C-H	[CH2]C(=O)C1CCC(CC(C)=O)C1 + [H]	97.1
C-H	CC(=O)CC1C[CH]C(C(C)=O)C1 + [H]	97.2
C-H	CC(=O)CC1[CH]CC(C(C)=O)C1 + [H]	98.6

**CC(=O)CC1CCC(CC#N)C1**

bond	radicals formed	enthalpy of homolysis (kcal/mol)
C-C	CC(=O)CC1C[CH]CC1 + [CH2]C#N	81.1
C-C	[CH2]C(C)=O + N#CCC1C[CH]CC1	81.5
C-C	C[C]=O + [CH2]C1CCC(CC#N)C1	84.2
C-C	[CH3] + N#CCC1CCC(C[C]=O)C1	84.8
C-H	CC(=O)[CH]C1CCC(CC#N)C1 + [H]	92.1
C-H	CC(=O)CC1CCC([CH]C#N)C1 + [H]	93.1
C-H	CC(=O)C[C]1CCC(CC#N)C1 + [H]	95.0
C-H	CC(=O)CC1CC[C](CC#N)C1 + [H]	96.2
C-H	[CH2]C(=O)CC1CCC(CC#N)C1 + [H]	96.6
C-H	CC(=O)CC1C[CH]C(CC#N)C1 + [H]	96.8
C-H	CC(=O)CC1[CH]CC(CC#N)C1 + [H]	97.1
C-H	CC(=O)CC1[CH]C(CC#N)CC1 + [H]	97.6
C-C	[CH2]C1CCC(CC(C)=O)C1 + [C]#N	122.2

**CC(=O)CC1CCCC1**

bond	radicals formed	enthalpy of homolysis (kcal/mol)
C-C	[CH2]C(C)=O + [CH]1CCCC1	80.7
C-C	C[C]=O + [CH2]C1CCCC1	83.7
C-C	[CH3] + O=[C]CC1CCCC1	84.3
C-H	CC(=O)[CH]C1CCCC1 + [H]	91.5
C-H	CC(=O)C[C]1CCCC1 + [H]	94.8
C-H	CC(=O)CC1C[CH]CC1 + [H]	96.2
C-H	[CH2]C(=O)CC1CCCC1 + [H]	96.4
C-H	CC(=O)CC1[CH]CCC1 + [H]	96.7